# Proton affinities (computed, isolated molecules, 298.15 K, ±0.6 kcal/mol)

## CN(C)c1ncccc1C(F)F

ion formed	atom	proton affinity (kcal/mol)
C[NH+](C)c1ncccc1C(F)F	N	225.3
CN(C)c1[nH+]cccc1C(F)F	N	225.1

## CN(C)c1ncccc1S(C)(=O)=O

ion formed	atom	proton affinity (kcal/mol)
C[NH+](C)c1ncccc1S(C)(=O)=O	N	227.9
CN(C)c1[nH+]cccc1S(C)(=O)=O	N	220.1